Computed acidities (gas phase, 298.15 K, machine-learned potential, ±0.5 kcal/mol):

**O=S(=O)(O)OC=CF**

| ion formed | atom | deprotonation enthalpy (kcal/mol) |
| --- | --- | --- |
| O=S(=O)([O-])OC=CF | O | 304.0 |

**O=[N+]([O-])C=CB(O)O**

| ion formed | atom | deprotonation enthalpy (kcal/mol) |
| --- | --- | --- |
| O=[N+]([O-])C=CB([O-])O | O | 341.6 |